Enthalpies of isomers of C15H21N3OS, calculated (isolated molecules, 298.15 K, machine-learned potential, ±1.3 kJ/mol)

isomer: ΔH relative to the lowest isomer listed (kJ/mol)
O=C(N[C@@H]1CC[C@@H]2CCCC[C@H]2SC1)c1cnccn1: 0
O=C(N[C@@H]1CC[C@H]2CCCC[C@H]2SC1)c1cnccn1: 3
O=C(N[C@@H]1CC[C@@H]2CCCC[C@@H]2SC1)c1cnccn1: 5
O=C(N[C@@H]1CC[C@H]2CCCC[C@@H]2SC1)c1cnccn1: 18